# Computed reaction enthalpies from bond strengths (gas phase, 298.15 K, bond dissociation enthalpies in kJ/mol, ±2 kJ/mol)

CS(=O)C[SiH2]CN + CCl -> CC[SiH2]CS(C)=O + NCl: ΔH 75.1 kJ/mol
  broken: C-N in CS(=O)C[SiH2]CN 343.4, C-Cl in CCl 349.7
  formed: C-C in CC[SiH2]CS(C)=O 361.6, N-Cl in NCl 256.4